Relaxed molecules, calculated positions (pm). Atoms in the order of the SMILES, hydrogens last

12
C2H8OSi
C 17.9 -134.0 27.1
C 52.3 12.1 2.6
O 107.5 31.8 -128.0
Si -98.8 124.7 11.8
H 107.1 -196.5 18.4
H -22.9 -148.3 127.1
H -55.2 -169.1 -45.7
H 124.3 44.8 78.5
H 184.5 -24.9 -136.9
H -60.4 264.8 -13.0
H -158.1 113.3 146.7
H -198.0 81.3 -88.5

Bonds of each atom but hydrogen, with their lengths:
C1: C2 152.1, H5 109.3, H6 108.9, H7 109.0
C2: C1 152.1, O3 143.1, Si4 188.7, H8 109.6
O3: C2 143.1, H9 96.0
Si4: C2 188.7, H10 147.4, H11 147.8, H12 147.6

C2 [C@@H]: H8, O3, Si4 clockwise seen from C1

SMILES: C[C@@H](O)[SiH3]

---

19
C8H8ClNO
Cl 353.2 187.2 -161.0
C 319.2 122.7 2.5
O 190.1 73.2 13.3
C 169.2 -46.0 -49.9
C 49.4 -104.6 -58.4
C -79.9 -58.3 -8.9
C -100.6 61.1 60.9
C -229.1 93.7 102.1
N -337.1 18.2 79.8
C -316.9 -95.8 13.2
C -192.7 -137.5 -32.2
H 328.2 205.2 72.0
H 393.9 45.9 21.2
H 257.3 -91.6 -93.3
H 49.3 -199.8 -109.8
H -18.8 127.8 82.7
H -246.4 185.9 156.0
H -404.6 -156.6 -4.7
H -183.5 -231.0 -85.8

Bonds of each atom but hydrogen, with their lengths:
Cl1: C2 179.0
C2: Cl1 179.0, O3 138.7, H12 108.2, H13 108.8
O3: C2 138.7, C4 136.5
C4: O3 136.5, C5 133.6, H14 108.3
C5: C4 133.6, C6 146.0, H15 108.2
C6: C5 146.0, C7 139.8, C11 139.8
C7: C6 139.8, C8 138.8, H16 107.8
C8: C7 138.8, N9 133.6, H17 108.2
N9: C8 133.6, C10 133.6
C10: N9 133.6, C11 138.7, H18 108.2
C11: C6 139.8, C10 138.7, H19 108.2

Double bond: C4=C5
Aromatic bonds: C6:C7, C6:C11, C7:C8, C8:N9, N9:C10, C10:C11

C4=C5 Z: O3 and C6 on the same side

SMILES: ClCO/C=C\c1ccncc1

---

25
C7H14N2O2
C -347.2 93.4 191.3
C -249.0 178.9 115.3
O -278.2 288.4 71.1
N -125.2 123.7 97.9
C -23.7 187.9 27.0
C 94.7 129.8 7.6
O 120.4 6.8 61.4
C 229.9 -65.9 2.5
N 194.9 -151.9 -104.9
C 149.7 -82.5 -224.4
C 102.5 -256.9 -65.9
H -300.2 9.7 242.4
H -421.0 54.9 121.1
H -399.1 155.9 263.4
H -104.8 33.3 136.4
H -47.0 286.2 -9.9
H 174.7 178.3 -46.6
H 304.6 6.1 -31.7
H 269.9 -125.7 84.0
H 142.9 -153.9 -306.3
H 51.8 -34.9 -211.7
H 222.2 -5.9 -251.8
H 2.3 -218.5 -43.0
H 93.9 -328.9 -147.2
H 140.9 -308.5 21.9

Bonds of each atom but hydrogen, with their lengths:
C1: C2 150.8, H12 108.7, H13 108.9, H14 108.6
C2: C1 150.8, O3 121.6, N4 136.7
O3: C2 121.6
N4: C2 136.7, C5 139.5, H15 100.4
C5: N4 139.5, C6 133.3, H16 107.6
C6: C5 133.3, O7 136.7, H17 108.1
O7: C6 136.7, C8 144.0
C8: O7 144.0, N9 142.0, H18 109.2, H19 108.7
N9: C8 142.0, C10 145.4, C11 145.2
C10: N9 145.4, H20 108.9, H21 109.6, H22 109.0
C11: N9 145.2, H23 109.7, H24 108.9, H25 108.8

Double bonds: C2=O3, C5=C6

C5=C6 Z: N4 and O7 on the same side

SMILES: CC(=O)N/C=C\OCN(C)C

---

22
C6H13ClN2
C 90.6 66.8 -178.1
N 37.5 114.7 -52.5
C 43.2 28.3 55.6
C 104.2 -91.1 60.7
C 112.3 -170.4 187.0
N 55.1 -303.7 166.3
C -79.5 199.5 -60.3
C -204.5 124.2 -103.9
Cl -344.1 235.1 -108.5
H 195.8 41.6 -165.6
H 38.9 -22.4 -215.5
H 82.6 146.0 -252.3
H -4.2 67.7 144.9
H 150.2 -134.7 -27.1
H 64.5 -113.8 267.8
H 216.7 -184.7 215.7
H -43.5 -295.6 145.3
H 63.2 -359.3 250.5
H -60.1 280.8 -130.4
H -97.2 244.0 37.6
H -228.5 44.5 -34.0
H -193.5 82.5 -203.6

Bonds of each atom but hydrogen, with their lengths:
C1: N2 144.5, H10 108.9, H11 109.7, H12 108.8
N2: C1 144.5, C3 138.5, C7 144.7
C3: N2 138.5, C4 134.2, H13 108.5
C4: C3 134.2, C5 149.4, H14 108.3
C5: C4 149.4, N6 146.5, H15 109.6, H16 109.2
N6: C5 146.5, H17 101.1, H18 101.2
C7: N2 144.7, C8 152.3, H19 109.1, H20 109.0
C8: C7 152.3, Cl9 178.3, H21 108.7, H22 108.6
Cl9: C8 178.3

Double bond: C3=C4

C3=C4 E: N2 and C5 on opposite sides

SMILES: CN(/C=C/CN)CCCl

---

15
C5H4F3NO2
C -173.7 179.2 -27.4
C -113.2 92.7 53.3
C -36.0 -26.9 6.6
N -24.4 -35.0 -135.7
C 60.3 10.2 -209.5
O 135.3 46.6 -290.7
O 93.3 -18.0 69.5
C 149.6 -135.3 103.8
F 164.1 -217.8 0.0
F 268.4 -110.2 154.8
F 77.2 -200.9 195.2
H -170.1 168.1 -134.7
H -228.6 262.8 13.1
H -117.6 103.1 160.8
H -84.5 -118.3 40.8

Bonds of each atom but hydrogen, with their lengths:
C1: C2 132.9, H12 107.9, H13 107.9
C2: C1 132.9, C3 149.8, H14 108.1
C3: C2 149.8, N4 143.0, O7 144.1, H15 109.0
N4: C3 143.0, C5 121.1
C5: N4 121.1, O6 116.4
O6: C5 116.4
O7: C3 144.1, C8 134.6
C8: O7 134.6, F9 133.4, F10 131.7, F11 133.8
F9: C8 133.4
F10: C8 131.7
F11: C8 133.8

Double bonds: C1=C2, N4=C5, C5=O6

C3 [C@@H]: H15, N4, O7 clockwise seen from C2

SMILES: C=C[C@@H](N=C=O)OC(F)(F)F

---

20
C6H11BrO2
C 15.7 288.9 3.9
C 100.7 189.0 27.1
C 72.6 73.5 117.9
C 68.4 -60.5 44.3
O 65.2 -168.7 135.5
C -50.7 -68.8 -50.8
O -165.8 -69.1 31.8
C -41.8 -194.1 -134.9
Br -198.3 -209.5 -250.3
H -81.3 291.8 51.8
H 41.1 370.2 -62.6
H 197.2 189.2 -22.7
H -22.3 88.3 169.6
H 151.1 65.3 193.4
H 160.3 -72.7 -13.5
H -23.0 -168.8 173.9
H -50.6 19.0 -116.0
H -242.1 -87.6 -23.9
H 44.1 -191.6 -201.1
H -40.3 -283.5 -73.5

Bonds of each atom but hydrogen, with their lengths:
C1: C2 133.2, H10 108.2, H11 108.1
C2: C1 133.2, C3 149.6, H12 108.6
C3: C2 149.6, C4 152.9, H13 109.1, H14 109.2
C4: C3 152.9, O5 141.5, C6 152.6, H15 109.2
O5: C4 141.5, H16 96.2
C6: C4 152.6, O7 141.7, C8 151.2, H17 109.4
O7: C6 141.7, H18 96.3
C8: C6 151.2, Br9 195.1, H19 108.5, H20 108.5
Br9: C8 195.1

Double bond: C1=C2

C4 [C@@H]: H15, O5, C6 clockwise seen from C3
C6 [C@H]: H17, O7, C8 anticlockwise seen from C4

SMILES: C=CC[C@@H](O)[C@H](O)CBr